Conformers of CO/C(Cc1ccc(OC)cc1)=N/CC(F)(F)F, calculated (isolated molecules, atoms numbered as in the SMILES, hydrogens last, machine-learned potential, ±0.1 kcal/mol)

{"conformer": "1", "shape": "C1-O2-C3-C4 180°; O2-C3-C4-C5 -110°; C3-C4-C5-C6 -129°; C7-C8-O9-C10 0°; C3-N13-C14-C15 166°", "relative_energy_kcal_per_mol": 0.00}
{"conformer": "2", "shape": "C1-O2-C3-C4 179°; O2-C3-C4-C5 -110°; C3-C4-C5-C6 -130°; C7-C8-O9-C10 -180°; C3-N13-C14-C15 165°", "relative_energy_kcal_per_mol": 0.08}
{"conformer": "3", "shape": "C1-O2-C3-C4 -180°; O2-C3-C4-C5 107°; C3-C4-C5-C6 146°; C7-C8-O9-C10 -179°; C3-N13-C14-C15 -105°", "relative_energy_kcal_per_mol": 0.22}
{"conformer": "4", "shape": "C1-O2-C3-C4 178°; O2-C3-C4-C5 -106°; C3-C4-C5-C6 -139°; C7-C8-O9-C10 180°; C3-N13-C14-C15 -133°", "relative_energy_kcal_per_mol": 0.40}
{"conformer": "5", "shape": "C1-O2-C3-C4 177°; O2-C3-C4-C5 -105°; C3-C4-C5-C6 51°; C7-C8-O9-C10 -179°; C3-N13-C14-C15 -123°", "relative_energy_kcal_per_mol": 0.41}